Heats of reaction (calculated, gas phase, 298.15 K, machine-learned potential, ±0.8 kcal/mol)

reaction	ΔH (kcal/mol)	ΔG (kcal/mol)
COc1nc(P(C)C)nc(C(=O)c2cocn2)c1C + water, O → COc1nc(P(C)C)nc(C(O)(O)c2cocn2)c1C	-6.7	5.2
CC(C)(C[N+](=O)[O-])C1CC1 + chlorine, ClCl → CC(C)(C1CC1)C(Cl)[N+](=O)[O-] + hydrogen chloride, Cl	-25.1	-24.3